Calculated geometry (gas phase, Å, at the energy minimum):

37
C11H20N2O2S2
H -1.5041 -1.0098 -0.6806
H -0.2046 3.1448 5.2727
H -1.0000 1.8899 4.2855
H 1.1482 -0.3455 3.5285
C -2.6427 -0.9556 -2.5128
N 0.8311 0.0808 -0.4446
H -3.3096 -2.7586 -3.5020
O 0.1202 3.8107 2.5600
H 2.9017 0.4831 -0.4643
C 1.0564 1.4055 2.2252
H 1.3193 2.4822 0.3470
S 2.4180 -0.7817 1.5284
H -1.0307 -3.7653 -3.7368
H 0.0391 -2.7733 -1.7314
O 2.2114 3.1912 3.7504
C -1.1499 -2.7011 -3.5303
C -0.1658 -0.7297 -2.3272
C 1.7967 0.2554 2.8957
C 0.0073 -2.2084 -2.6679
H -0.1259 -0.1626 -3.2638
H -2.6622 -0.3709 -3.4375
C -1.4919 -0.4744 -1.6325
S 0.9045 2.8431 3.2704
C 1.8526 1.7705 0.9746
H -2.5560 -3.0236 -1.9385
H -1.5957 0.5856 -1.3979
H -3.5936 -0.7781 -2.0090
H 0.0436 1.1141 1.9451
H -1.1219 -2.1855 -4.4949
N 1.0436 -0.3113 -1.5998
C -0.0477 2.2713 4.6439
H 0.9634 -2.3574 -3.1696
H 2.8130 2.1977 1.2642
C 2.0746 0.4561 0.2446
C -2.4918 -2.4335 -2.8576
H 0.5126 1.5140 5.1846
H 2.6366 0.6301 3.4782

Structure: CS(=O)(=O)[C@@H]1CS[C@@H](/N=N/C2CCCCC2)C1